**Computed isomers (gas phase, 298.15 K)**

**C11H12S (±0.9 kJ/mol)**

isomer: relative enthalpy (kJ/mol)
- CS/C=C\C=C\c1ccccc1: 0
- CS/C=C/C=C/c1ccccc1: 1
- CS/C=C/C=C\c1ccccc1: 3
- CS/C=C\C=C/c1ccccc1: 9

**C4Cl2F3N3OS (±1 kJ/mol)**

- FC(F)(F)O/N=C(\Cl)c1nsc(Cl)n1: 0
- FC(F)(F)O/N=C(/Cl)c1nsc(Cl)n1: 18

**C8H15ClO (±0.8 kJ/mol)**

- OCC[C@@H]1CC[C@@H](Cl)CC1: 0
- OCC[C@@H]1CC[C@H](Cl)CC1: 2

**C13H26N2OSi (±1.1 kJ/mol)**

- C=C[C@H]1N[C@H]2CC[C@H]([Si](C)(C)C)N[C@@H]2[C@H]1CO: 0
- C=C[C@H]1N[C@H]2CC[C@@H]([Si](C)(C)C)N[C@H]2[C@H]1CO: 2
- C=C[C@H]1N[C@H]2CC[C@H]([Si](C)(C)C)N[C@H]2[C@@H]1CO: 3
- C=C[C@H]1N[C@H]2CC[C@H]([Si](C)(C)C)N[C@H]2[C@H]1CO: 9

**C12H16F2N2O2S (±3 kJ/mol)**

- O=C(CNC(F)F)Nc1ccccc1SCCCO: 0
- O=CN1C[C@]1(S)C(F)(F)/C=C/[C@H]1NC[C@@H]2CCO[C@@H]21: 264

**C8H17NO (±0.8 kJ/mol)**

- CC(C)(C)[C@H]1N[C@@H]1CCO: 0
- CC(C)(C)[C@H]1N[C@H]1CCO: 14